Bond dissociation enthalpies of CC(=O)NCOC(=O)C(O)C(=O)O (calculated, isolated molecules, 298.15 K, ±2 kJ/mol)

{"bond": "O-H", "radicals_formed": "CC(=O)NCOC(=O)C([O])C(=O)O + [H]", "bond_dissociation_enthalpy_kj_per_mol": 470.3}
{"bond": "N-H", "radicals_formed": "CC(=O)[N]COC(=O)C(O)C(=O)O + [H]", "bond_dissociation_enthalpy_kj_per_mol": 466.0}
{"bond": "O-H", "radicals_formed": "CC(=O)NCOC(=O)C(O)C([O])=O + [H]", "bond_dissociation_enthalpy_kj_per_mol": 465.2}
{"bond": "C-O", "radicals_formed": "CC(=O)NCOC(=O)C(O)[C]=O + [OH]", "bond_dissociation_enthalpy_kj_per_mol": 456.2}
{"bond": "C-O", "radicals_formed": "CC(=O)NC[O] + O=[C]C(O)C(=O)O", "bond_dissociation_enthalpy_kj_per_mol": 422.5}
{"bond": "C-H", "radicals_formed": "CC(=O)N[CH]OC(=O)C(O)C(=O)O + [H]", "bond_dissociation_enthalpy_kj_per_mol": 419.9}
{"bond": "C-H", "radicals_formed": "[CH2]C(=O)NCOC(=O)C(O)C(=O)O + [H]", "bond_dissociation_enthalpy_kj_per_mol": 416.0}
{"bond": "C-N", "radicals_formed": "CC([NH])=O + [CH2]OC(=O)C(O)C(=O)O", "bond_dissociation_enthalpy_kj_per_mol": 415.2}
{"bond": "C-N", "radicals_formed": "C[C]=O + [NH]COC(=O)C(O)C(=O)O", "bond_dissociation_enthalpy_kj_per_mol": 409.3}
{"bond": "C-C", "radicals_formed": "[CH3] + O=[C]NCOC(=O)C(O)C(=O)O", "bond_dissociation_enthalpy_kj_per_mol": 380.2}
{"bond": "C-O", "radicals_formed": "[CH2]NC(C)=O + [O]C(=O)C(O)C(=O)O", "bond_dissociation_enthalpy_kj_per_mol": 371.1}
{"bond": "C-O", "radicals_formed": "CC(=O)NCOC(=O)[CH]C(=O)O + [OH]", "bond_dissociation_enthalpy_kj_per_mol": 368.8}
{"bond": "C-H", "radicals_formed": "CC(=O)NCOC(=O)[C](O)C(=O)O + [H]", "bond_dissociation_enthalpy_kj_per_mol": 346.6}
{"bond": "C-C", "radicals_formed": "CC(=O)NCO[C]=O + O=C(O)[CH]O", "bond_dissociation_enthalpy_kj_per_mol": 310.6}
{"bond": "C-C", "radicals_formed": "CC(=O)NCOC(=O)[CH]O + O=[C]O", "bond_dissociation_enthalpy_kj_per_mol": 305.3}